Calculated geometry (isolated molecules, Å, at the energy minimum)

22
C6H12NOPS
H 1.14 0.53 0.01
S 2.32 0.26 -2.50
H -1.53 1.83 -1.00
H -1.43 -1.46 1.49
H 0.29 -1.35 1.07
H -1.50 0.11 4.39
O 2.96 -0.31 -1.30
H 0.05 1.17 -2.80
C -1.83 0.61 3.48
H 1.16 -1.79 -2.84
H -2.71 0.10 3.08
H 1.11 -0.75 -4.30
P -0.47 0.65 2.27
C -0.90 1.36 -0.24
C -0.45 -1.14 1.84
C 0.71 0.82 -2.01
H -0.18 -1.71 2.73
C 0.40 0.87 -0.71
H 2.61 -1.62 -3.88
C 1.73 -1.12 -3.49
H -2.11 1.64 3.74
N -1.36 1.31 0.95
SMILES: CP(C)/N=C\C=C\[S@](C)=O

25
C11H13N
H 0.08 1.59 -2.73
H 2.85 -0.69 3.36
H -3.49 1.05 -1.70
C 0.21 -1.05 -0.42
H -1.60 1.99 -3.11
C -2.78 0.84 -0.90
C 2.61 -2.33 1.95
H -1.47 -0.28 -2.16
H 1.04 1.54 2.40
C -0.91 1.77 -2.30
C 1.11 -1.35 0.60
H -0.84 2.66 -1.67
N 1.84 -2.50 0.82
C -0.40 0.20 -0.41
H -0.02 -1.76 -1.20
C 1.43 -0.44 1.63
H -0.56 2.09 0.62
H 1.82 -3.32 0.25
C 2.39 -1.09 2.48
C 0.81 0.81 1.62
H -3.13 -0.01 -0.33
C -1.39 0.57 -1.49
H -2.76 1.71 -0.24
H 3.25 -3.13 2.30
C -0.08 1.12 0.62
SMILES: CC(C)c1ccc2cc[nH]c2c1

45
C19H23BrN2
H 1.04 -2.34 1.69
H -4.61 -2.42 0.56
H -2.31 -3.89 -0.57
H -0.78 0.12 2.04
C -1.25 0.96 0.13
C -2.83 -1.53 1.45
H -3.56 -3.58 1.34
C -1.47 -1.46 0.76
C -2.17 -0.62 -1.59
H -0.89 -2.31 1.14
H 2.54 -1.42 1.60
H -2.26 1.19 0.46
C -3.57 -2.68 0.73
H 3.52 0.94 -3.38
C 2.37 1.46 -0.22
N 2.82 3.37 1.20
H -0.86 -2.19 -1.20
C -0.67 -0.17 0.99
H -3.49 -2.94 -1.46
C -2.82 -2.92 -0.60
H -0.66 1.87 0.26
C -1.30 0.59 -1.35
Br -4.07 -0.08 -1.39
C 2.58 0.83 -1.47
C 3.77 3.32 -0.99
C 1.58 0.93 0.84
H -1.65 1.43 -1.95
H 1.96 3.27 3.05
H -2.15 -0.93 -2.63
C 2.09 2.77 2.10
H 0.98 -0.80 -0.25
C 3.36 1.43 -2.43
N 1.45 1.58 1.98
C 3.95 2.69 -2.19
C 1.47 -1.34 1.76
H -2.72 -1.70 2.52
H 2.15 -0.14 -1.67
H 1.30 -0.97 2.77
C 0.84 -0.38 0.75
C -1.77 -1.81 -0.71
C 2.98 2.72 0.02
H -3.37 -0.59 1.32
H 4.21 4.28 -0.77
H -0.29 0.35 -1.71
H 4.55 3.15 -2.96
SMILES: C[C@H](c1ncnc2ccccc12)[C@H]1CC[C@H](Br)[C@@H]2CCC[C@H]12

45
C19H23BrN2
C 1.38 -2.04 3.27
C 0.19 -0.27 -0.93
N 2.00 -2.01 0.61
C -2.43 -0.19 -2.38
H -1.22 2.10 -0.60
H -0.31 1.01 4.95
H 0.68 -1.10 -1.46
H -2.01 3.50 -2.30
C -2.05 -1.30 -1.42
H -1.60 -0.03 0.26
H 1.30 -2.97 5.20
H -2.50 1.93 -4.00
H -2.94 -1.74 -0.99
C -0.09 0.84 -1.95
H 0.82 0.99 -2.55
C 0.47 0.22 3.14
H -0.82 1.95 -4.52
H -0.42 3.66 -3.03
H -0.88 -1.63 0.35
H 0.22 -1.01 6.28
C 2.24 -3.06 1.44
H 3.20 0.95 0.37
H -1.54 -2.07 -2.00
H 2.98 -0.15 -0.99
H 0.23 1.11 2.57
N 1.97 -3.14 2.71
C 1.09 -0.89 2.50
Br -3.69 1.04 -1.46
C 1.06 -2.07 4.64
C -0.49 2.21 -1.40
C 0.16 0.16 4.48
C 2.52 0.66 -0.43
C -1.10 -0.81 -0.33
C 0.46 -0.99 5.23
C -1.12 2.94 -2.61
H -3.05 -0.56 -3.19
H 0.72 1.02 0.69
C -1.20 0.51 -2.97
H -0.82 -0.22 -3.69
H 2.71 -3.92 0.98
H 0.36 2.76 -1.00
C 1.44 -0.94 1.12
C -1.47 1.85 -3.65
C 1.18 0.19 0.15
H 2.38 1.52 -1.09
SMILES: C[C@H](c1ncnc2ccccc12)[C@H]1CC[C@@H](Br)[C@H]2CCC[C@H]21

21
C7H10F2OS
H -2.60 -1.17 1.12
H -2.41 1.27 -0.08
H -2.95 0.03 -1.20
H -0.82 -0.21 -2.19
O 1.80 0.66 1.71
H 2.78 2.57 -0.26
H 1.08 -0.66 -0.82
C 0.11 -1.92 1.55
C 2.22 1.73 -0.65
C -0.80 0.43 -1.31
C -0.53 -0.96 0.61
H -0.59 1.45 -1.64
C -1.84 -0.71 0.51
C 0.27 -0.11 -0.34
F 0.85 -2.82 0.83
S 1.02 1.26 0.60
F -0.83 -2.62 2.23
H 0.78 -1.44 2.26
H 1.71 2.01 -1.57
H 2.88 0.88 -0.82
C -2.13 0.32 -0.55
SMILES: C[S@](=O)[C@@H]1CCC=C1C(F)F